**Reaction energies, computed (isolated molecules, 298.15 K, machine-learned potential, ±0.03 eV)**

| reaction | type | ΔH (eV) | ΔG (eV) |
| --- | --- | --- | --- |
| CN(C)CC(=O)CC#N + ClCl = CN(CCl)CC(=O)CC#N + Cl | chlorination of a saturated carbon | -1.419 | -1.392 |
| CS(=O)(=O)CS(=O)(=O)O + ClCl = CS(=O)(=O)C(Cl)S(=O)(=O)O + Cl | chlorination of a saturated carbon | -0.883 | -0.859 |